Conformers (computed, gas phase, atoms numbered as in the SMILES, hydrogens last, machine-learned potential, ±0.4 kJ/mol)

CCO[C@@H]1C[C@@H](C[C@@H](C)c2ccco2)N[C@@H](C(F)F)S1:

conformer	shape	relative energy (kJ/mol)
1	C1-C2-O3-C4 178°; C2-O3-C4-C5 -167°; C5-C6-C7-C8 -165°; C6-C7-C8-C9 -73°; C7-C8-C10-C11 94°; O3 on C4 axial; C7 on C6 equatorial; C17 on C16 equatorial	0.0
2	C1-C2-O3-C4 177°; C2-O3-C4-C5 -168°; C5-C6-C7-C8 -176°; C6-C7-C8-C9 -88°; C7-C8-C10-C11 96°; O3 on C4 axial; C7 on C6 equatorial; C17 on C16 equatorial	5.5
3	C1-C2-O3-C4 -177°; C2-O3-C4-C5 -82°; C5-C6-C7-C8 180°; C6-C7-C8-C9 58°; C7-C8-C10-C11 -117°; O3 on C4 axial; C7 on C6 equatorial; C17 on C16 equatorial	8.6
4	C1-C2-O3-C4 180°; C2-O3-C4-C5 -164°; C5-C6-C7-C8 -58°; C6-C7-C8-C9 180°; C7-C8-C10-C11 117°	11.1
5	C1-C2-O3-C4 81°; C2-O3-C4-C5 -165°; C5-C6-C7-C8 179°; C6-C7-C8-C9 55°; C7-C8-C10-C11 114°; O3 on C4 axial; C7 on C6 equatorial; C17 on C16 equatorial	13.6

CC(=O)Nc1cccc2cc(C(N)=O)[nH]c12:

conformer	shape	relative energy (kJ/mol)
1	C1-C2-N4-C5 -175°; C2-N4-C5-C6 150°; C10-C11-C12-N13 -5°; C11-C12-N13-H25 -171°; hydrogen bond N15-H···O3 1.96 Å	0.0
2	C1-C2-N4-C5 -178°; C2-N4-C5-C6 167°; C10-C11-C12-N13 -168°; C11-C12-N13-H25 22°; hydrogen bond N15-H···O3 1.80 Å	6.8
3	C1-C2-N4-C5 -6°; C2-N4-C5-C6 -99°; C10-C11-C12-N13 1°; C11-C12-N13-H25 -9°	11.9
4	C1-C2-N4-C5 180°; C2-N4-C5-C6 1°; C10-C11-C12-N13 -2°; C11-C12-N13-H25 -173°	12.4

COC(=O)C[N+](=O)[O-]:

conformer	shape	relative energy (kJ/mol)
1	C1-O2-C3-O4 0°; O2-C3-C5-N6 180°; C3-C5-N6-O7 90°	0.0
2	C1-O2-C3-O4 0°; O2-C3-C5-N6 4°; C3-C5-N6-O7 -93°	0.1

O[C@H]1CC[C@@H](O)CC1:

conformer	shape	relative energy (kJ/mol)
1	H9-O1-C2-C3 -65°; C4-C5-O6-H16 -60°; O1 on C2 equatorial; O6 on C5 axial	0.0
2	H9-O1-C2-C3 -177°; C4-C5-O6-H16 -53°; O1 on C2 axial; O6 on C5 equatorial	0.3
3	H9-O1-C2-C3 -63°; C4-C5-O6-H16 62°; O1 on C2 axial; O6 on C5 equatorial	4.7
4	H9-O1-C2-C3 -170°; C4-C5-O6-H16 -174°	23.6
5	H9-O1-C2-C3 -68°; C4-C5-O6-H16 -174°	24.5

O=C(O)CCC(=O)C(F)(F)F:

conformer	shape	relative energy (kJ/mol)
1	O1-C2-O3-H12 -1°; O1-C2-C4-C5 8°; C2-C4-C5-C6 68°; C4-C5-C6-O7 12°; C5-C6-C8-F9 -54°	0.0
2	O1-C2-O3-H12 0°; O1-C2-C4-C5 0°; C2-C4-C5-C6 -180°; C4-C5-C6-O7 -1°; C5-C6-C8-F9 -180°	3.5
3	O1-C2-O3-H12 2°; O1-C2-C4-C5 -160°; C2-C4-C5-C6 61°; C4-C5-C6-O7 8°; C5-C6-C8-F9 69°	6.9

CS(=O)(=O)CC=C=Cc1ccccc1:

conformer	shape	relative energy (kJ/mol)
1	C1-S2-C5-C6 -72°; S2-C5-C6-C7 102°; C7-C8-C9-C10 -18°	0.0
2	C1-S2-C5-C6 -70°; S2-C5-C6-C7 105°; C7-C8-C9-C10 -19°	0.0
3	C1-S2-C5-C6 -65°; S2-C5-C6-C7 113°; C7-C8-C9-C10 0°	1.2
4	C1-S2-C5-C6 -58°; S2-C5-C6-C7 -88°; C7-C8-C9-C10 176°	8.3